Computed forces (hartree/bohr, ±0.00018) and positions (bohr), distorted molecules. Atoms in the order of the SMILES, hydrogens last

COCC/N=C(/C)OC

Energy above the relaxed shape: 0.0483 hartree

atom  Fx (hartree/bohr)  Fy (hartree/bohr)  Fz (hartree/bohr)  x (bohr)  y (bohr)  z (bohr)
C1    0.0155             -0.0327            0.0141             -5.697    -5.061    2.865
O2    0.0095             -0.0139            -0.0329            -4.408    -2.752    2.659
C3    0.0458             0.0509             0.1356             -2.452    -3.011    0.681
C4    -0.0028            0.0159             -0.0183            -1.263    -0.374    0.642
N5    0.0261             0.0476             0.0028             0.757     -0.451    -1.252
C6    -0.0118            -0.0919            -0.0195            2.142     1.617     -1.465
C7    0.0323             0.0341             0.0606             4.302     1.432     -3.331
O8    -0.0350            -0.0148            0.0089             1.810     3.615     -0.023
C9    -0.0215            0.0769             0.0193             3.440     5.579     -0.281
H10   0.0106             -0.0030            -0.0191            -7.235    -4.838    4.300
H11   -0.0234            0.0218             -0.0099            -4.301    -6.591    3.626
H12   -0.0023            0.0112             0.0206             -6.328    -5.814    0.967
H13   -0.0360            -0.0285            -0.0793            -3.115    -3.446    -1.000
H14   -0.0197            0.0035             -0.0158            -0.924    -4.287    1.458
H15   0.0092             -0.0153            0.0162             -2.666    1.069     -0.085
H16   -0.0107            -0.0073            -0.0139            -0.520    0.235     2.527
H17   -0.0073            -0.0418            -0.0145            4.487     -0.299    -4.189
H18   -0.0276            -0.0046            -0.0085            6.216     1.796     -2.368
H19   -0.0047            0.0292             -0.0302            4.210     2.825     -4.701
H20   -0.0054            0.0013             -0.0021            3.623     6.296     -2.198
H21   0.0205             -0.0329            -0.0300            2.633     7.200     1.037
H22   0.0386             -0.0057            0.0158             5.223     5.056     0.332

COCC[C@@](N)(C#N)[Si](C)(C)C

Energy above the relaxed shape: 0.3501 hartree

atom  Fx (hartree/bohr)  Fy (hartree/bohr)  Fz (hartree/bohr)  x (bohr)  y (bohr)  z (bohr)
C1    -0.0253            -0.0410            -0.1555            -1.210    -4.584    -6.200
O2    0.0043             0.0832             0.0929             -1.850    -3.141    -4.406
C3    -0.1378            -0.0287            0.0076             -0.290    -0.713    -4.522
C4    0.0161             0.1107             -0.0086            -0.872    0.391     -2.052
C5    0.0009             0.0157             -0.0506            0.046     -0.595    0.532
N6    -0.0447            -0.0060            -0.0972            -1.733    -2.496    1.312
C7    0.1780             -0.0860            -0.0230            2.603     -1.329    -0.004
N8    -0.1560            0.0603             0.0254             4.836     -2.145    -0.371
Si9   0.0475             0.0660             -0.0358            0.383     1.714     3.094
C10   -0.1208            -0.1659            -0.1898            1.094     0.244     5.959
C11   -0.2415            -0.0060            0.0714             3.221     4.321     2.170
C12   -0.1100            0.1119             0.0180             -2.524    3.300     3.173
H13   -0.0255            -0.0169            0.0283             -2.046    -6.372    -6.635
H14   0.0721             -0.0049            0.0049             0.623     -5.029    -6.525
H15   0.0089             -0.0019            0.0076             -1.785    -3.677    -8.077
H16   0.1144             -0.0356            -0.0133            1.501     -0.966    -4.745
H17   -0.0052            -0.0069            0.0211             -0.904    0.385     -6.236
H18   -0.0243            -0.0077            0.0091             -2.796    0.952     -2.020
H19   -0.0034            -0.0259            0.0227             -0.069    2.412     -2.516
H20   -0.0092            0.0266             0.0469             -1.935    -3.588    -0.485
H21   0.0446             -0.0682            0.0636             -0.694    -3.632    2.156
H22   0.0226             0.1726             0.2431             1.176     1.167     7.293
H23   0.0899             -0.0650            -0.0061            2.429     -0.998    5.764
H24   0.0209             0.0259             -0.0057            -0.592    -1.144    6.319
H25   -0.0389            0.0781             -0.1541            2.610     5.156     0.772
H26   -0.0108            0.0562             0.0680             2.919     5.414     3.661
H27   0.2635             -0.1547            0.0260             4.557     3.457     2.463
H28   0.0274             -0.0403            -0.0451            -3.025    4.764     5.028
H29   0.0292             -0.0001            -0.0084            -4.425    2.296     3.270
H30   0.0131             -0.0454            0.0368             -2.862    4.914     1.514